Acidities, calculated (gas phase, 298.15 K, machine-learned potential, ±0.02 eV)

**N#CC1CCN(F)CC1**

| ion formed | atom | deprotonation enthalpy (eV) |
| --- | --- | --- |
| N#C[C-]1CCN(F)CC1 | C | 15.898 |

**C=CCC(O)CC1CC1**

| ion formed | atom | deprotonation enthalpy (eV) |
| --- | --- | --- |
| C=CCC([O-])CC1CC1 | O | 16.125 |

**C=C(C)C=CCOO**

| ion formed | atom | deprotonation enthalpy (eV) |
| --- | --- | --- |
| C=C(C)C=CCO[O-] | O | 15.886 |

**Cc1nccc(CO)n1**

| ion formed | atom | deprotonation enthalpy (eV) |
| --- | --- | --- |
| Cc1nccc(C[O-])n1 | O | 15.829 |

**C=Cc1ccc(S)cn1**

| ion formed | atom | deprotonation enthalpy (eV) |
| --- | --- | --- |
| C=Cc1ccc([S-])cn1 | S | 14.398 |

**COC(N)(CS)OC**

| ion formed | atom | deprotonation enthalpy (eV) |
| --- | --- | --- |
| COC(N)(C[S-])OC | S | 15.019 |
| COC([NH-])(CS)OC | N | 16.222 |

**CN(C)CC(O)C#N**

| ion formed | atom | deprotonation enthalpy (eV) |
| --- | --- | --- |
| CN(C)CC([O-])C#N | O | 15.420 |
| CN(C)C[C-](O)C#N | C | 16.143 |

**FC1CN=NN1**

| ion formed | atom | deprotonation enthalpy (eV) |
| --- | --- | --- |
| FC1CN=N[N-]1 | N | 15.252 |

**C=CCC(C=O)C(N)=O**

| ion formed | atom | deprotonation enthalpy (eV) |
| --- | --- | --- |
| C=CC[C-](C=O)C(N)=O | C | 14.533 |
| C=CCC(C=O)C([NH-])=O | N | 15.203 |

**NC(=O)N1C=CC=CC1**

| ion formed | atom | deprotonation enthalpy (eV) |
| --- | --- | --- |
| [NH-]C(=O)N1C=CC=CC1 | N | 15.237 |

**OB(O)OCC1CCC1**

| ion formed | atom | deprotonation enthalpy (eV) |
| --- | --- | --- |
| [O-]B(O)OCC1CCC1 | O | 15.476 |